Calculated enthalpies of homolysis (isolated molecules, 298.15 K, from a machine-learned potential, ±0.5 kcal/mol)

CS(=O)(=O)c1nc(-c2ccccc2)c[nH]1

bond	radicals formed	enthalpy of homolysis (kcal/mol)
C-C	CS(=O)(=O)c1n[c]c[nH]1 + phenyl radical, [c]1ccccc1	125.2
C-H	CS(=O)(=O)c1nc(-c2ccccc2)[c][nH]1 + hydrogen atom, [H]	120.3
C-H	CS(=O)(=O)c1nc(-c2cc[c]cc2)c[nH]1 + hydrogen atom, [H]	113.0
C-H	CS(=O)(=O)c1nc(-c2c[c]ccc2)c[nH]1 + hydrogen atom, [H]	112.7
C-H	CS(=O)(=O)c1nc(-c2[c]cccc2)c[nH]1 + hydrogen atom, [H]	112.1
C-H	[CH2]S(=O)(=O)c1nc(-c2ccccc2)c[nH]1 + hydrogen atom, [H]	104.5
N-H	CS(=O)(=O)C1=NC(c2ccccc2)=C[N]1 + hydrogen atom, [H]	94.4
C-S	C[S](=O)=O + [c]1nc(-c2ccccc2)c[nH]1	85.2
C-S	methyl radical, [CH3] + O=[S](=O)c1nc(-c2ccccc2)c[nH]1	74.1

CS(=O)(=O)c1nc(C(=O)O)c[nH]1

bond	radicals formed	enthalpy of homolysis (kcal/mol)
C-H	CS(=O)(=O)c1nc(C(=O)O)[c][nH]1 + hydrogen atom, [H]	123.0
C-C	CS(=O)(=O)c1n[c]c[nH]1 + O=[C]O	111.4
O-H	CS(=O)(=O)c1nc(C([O])=O)c[nH]1 + hydrogen atom, [H]	111.2
C-O	CS(=O)(=O)c1nc([C]=O)c[nH]1 + hydroxyl radical, [OH]	110.5
C-H	[CH2]S(=O)(=O)c1nc(C(=O)O)c[nH]1 + hydrogen atom, [H]	104.7
N-H	CS(=O)(=O)C1=NC(C(=O)O)=C[N]1 + hydrogen atom, [H]	104.6
C-S	C[S](=O)=O + O=C(O)c1c[nH][c]n1	84.1
C-S	methyl radical, [CH3] + O=C(O)c1c[nH]c([S](=O)=O)n1	74.7

CS(=O)(=O)c1nc(C(N)=O)c[nH]1

bond	radicals formed	enthalpy of homolysis (kcal/mol)
C-H	CS(=O)(=O)c1nc(C(N)=O)[c][nH]1 + hydrogen atom, [H]	122.7
N-H	CS(=O)(=O)c1nc(C([NH])=O)c[nH]1 + hydrogen atom, [H]	116.0
C-C	CS(=O)(=O)c1n[c]c[nH]1 + N[C]=O	110.0
C-H	[CH2]S(=O)(=O)c1nc(C(N)=O)c[nH]1 + hydrogen atom, [H]	104.6
C-N	CS(=O)(=O)c1nc([C]=O)c[nH]1 + amino radical, [NH2]	103.8
N-H	CS(=O)(=O)C1=NC(C(N)=O)=C[N]1 + hydrogen atom, [H]	103.0
C-S	C[S](=O)=O + NC(=O)c1c[nH][c]n1	84.4
C-S	methyl radical, [CH3] + NC(=O)c1c[nH]c([S](=O)=O)n1	74.3